## Reaction energies, computed (isolated molecules, 298.15 K, ±0.6 kcal/mol)

reaction: type; heat of reaction (kcal/mol); ΔG (kcal/mol)
COCC(=O)OCC(N)=O + C (methane) -> CCOC + NC(=O)COC=O: exchange of groups with methane; 6.1; 3.8
COCC(=O)OCC(N)=O + O (water) -> COCC(=O)OCC(=O)O + N (ammonia): hydrolysis of the C(=O)-N bond; 1.9; 2.5
COCC(=O)OCC=O + ClCl (chlorine) -> COCC(=O)OC(Cl)C=O + Cl (hydrogen chloride): chlorination of a saturated carbon; -26.1; -25.7
COCC(=O)OCC=O + ClCl (chlorine) -> COC(Cl)C(=O)OCC=O + Cl (hydrogen chloride): chlorination of a saturated carbon; -28.0; -27.7